Conformers (calculated, isolated molecules, atoms numbered as in the SMILES, hydrogens last, machine-learned potential, ±0.4 kJ/mol):

**COc1cnc(/C=C/[C@@H]2CCNC2)nn1**

| conformer | shape | energy above the lowest (kJ/mol) |
| --- | --- | --- |
| 1 | C1-O2-C3-C4 180°; N5-C6-C7-C8 1°; C7-C8-C9-C10 -122° | 0.00 |
| 2 | C1-O2-C3-C4 -180°; N5-C6-C7-C8 -1°; C7-C8-C9-C10 14° | 0.72 |
| 3 | C1-O2-C3-C4 -180°; N5-C6-C7-C8 -178°; C7-C8-C9-C10 -123° | 3.56 |
| 4 | C1-O2-C3-C4 -180°; N5-C6-C7-C8 1°; C7-C8-C9-C10 129° | 4.42 |
| 5 | C1-O2-C3-C4 180°; N5-C6-C7-C8 -1°; C7-C8-C9-C10 -10° | 5.07 |

**COc1cnc(/C=C\[C@@H]2CCNC2)nn1**

| conformer | shape | energy above the lowest (kJ/mol) |
| --- | --- | --- |
| 1 | C1-O2-C3-C4 -180°; N5-C6-C7-C8 165°; C7-C8-C9-C10 -150° | 0.00 |
| 2 | C1-O2-C3-C4 -179°; N5-C6-C7-C8 -10°; C7-C8-C9-C10 -149° | 1.54 |
| 3 | C1-O2-C3-C4 180°; N5-C6-C7-C8 162°; C7-C8-C9-C10 -149° | 2.64 |
| 4 | C1-O2-C3-C4 -179°; N5-C6-C7-C8 -11°; C7-C8-C9-C10 -146° | 2.93 |
| 5 | C1-O2-C3-C4 -180°; N5-C6-C7-C8 161°; C7-C8-C9-C10 -146° | 4.02 |

**COc1cnc(CCC[C@@H]2C[C@@H](NOC(=O)O)SN2)cc1O**

| conformer | shape | energy above the lowest (kJ/mol) |
| --- | --- | --- |
| 1 | C1-O2-C3-C4 -1°; N5-C6-C7-C8 96°; C6-C7-C8-C9 -61°; C7-C8-C9-C10 -180°; C8-C9-C10-C11 -176° | 0.00 |
| 2 | C1-O2-C3-C4 0°; N5-C6-C7-C8 89°; C6-C7-C8-C9 -56°; C7-C8-C9-C10 -72°; C8-C9-C10-C11 178°; hydrogen bond N19-H···N5 2.20 Å | 1.15 |
| 3 | C1-O2-C3-C4 1°; N5-C6-C7-C8 -85°; C6-C7-C8-C9 178°; C7-C8-C9-C10 179°; C8-C9-C10-C11 -175° | 9.20 |
| 4 | C1-O2-C3-C4 0°; N5-C6-C7-C8 103°; C6-C7-C8-C9 -62°; C7-C8-C9-C10 179°; C8-C9-C10-C11 -177°; hydrogen bond N13-H···O16 2.09 Å | 11.04 |
| 5 | C1-O2-C3-C4 -1°; N5-C6-C7-C8 -10°; C6-C7-C8-C9 -175°; C7-C8-C9-C10 -70°; C8-C9-C10-C11 -167°; hydrogen bond N13-H···O16 2.07 Å | 12.41 |

**COc1cnc(CCC[C@@H]2C[C@H](NOC(=O)O)SN2)cc1O**

| conformer | shape | energy above the lowest (kJ/mol) |
| --- | --- | --- |
| 1 | C1-O2-C3-C4 5°; N5-C6-C7-C8 -40°; C6-C7-C8-C9 -71°; C7-C8-C9-C10 68°; C8-C9-C10-C11 176°; hydrogen bond N19-H···N5 2.14 Å | 0.00 |
| 2 | C1-O2-C3-C4 0°; N5-C6-C7-C8 117°; C6-C7-C8-C9 -65°; C7-C8-C9-C10 73°; C8-C9-C10-C11 177°; hydrogen bond N13-H···O16 2.02 Å | 2.84 |
| 3 | C1-O2-C3-C4 1°; N5-C6-C7-C8 112°; C6-C7-C8-C9 -72°; C7-C8-C9-C10 99°; C8-C9-C10-C11 -80° | 9.86 |
| 4 | C1-O2-C3-C4 -1°; N5-C6-C7-C8 104°; C6-C7-C8-C9 -62°; C7-C8-C9-C10 177°; C8-C9-C10-C11 178°; hydrogen bond N13-H···O16 2.02 Å | 16.36 |